Reaction enthalpies from bond strengths, calculated (gas phase, 298.15 K, bond dissociation enthalpies in kJ/mol, ±3 kJ/mol):

NCc1cc2cccc(O)c2[nH]1 + CCl → CCN + Oc1cccc2cc(Cl)[nH]c12
Broken: C-C in NCc1cc2cccc(O)c2[nH]1 437.4, C-Cl in CCl 349.7
Formed: C-C in CCN 345.1, C-Cl in Oc1cccc2cc(Cl)[nH]c12 424.9
ΔH = 787.1 - 770.0 = 17.1 kJ/mol

CC(=O)NCC(=O)Nc1cccc(C(C)(C)C)c1 + Cl → CC(=O)NCC(=O)Nc1cccc(C(C)(C)CCl)c1 + [H][H]
Broken: C-H in CC(=O)NCC(=O)Nc1cccc(C(C)(C)C)c1 428.9, Cl-H in Cl 431.1
Formed: C-Cl in CC(=O)NCC(=O)Nc1cccc(C(C)(C)CCl)c1 360.3, H-H in [H][H] 435.4
ΔH = 860.0 - 795.7 = 64.3 kJ/mol